Conformers (calculated, isolated molecules, atoms numbered as in the SMILES, hydrogens last, from a machine-learned potential, ±0.4 kJ/mol):

c1cc2c(S[C@@H]3CCO[C@H]4CCOC[C@@H]4N3)c3c(cc2nn1)CC3:

| conformer | shape | ΔE (kJ/mol) |
| --- | --- | --- |
| 1 | C3-C4-S5-C6 -152°; C4-S5-C6-C7 -178°; O9 on C10 equatorial; N16 on C15 equatorial | 0.0 |
| 2 | C3-C4-S5-C6 84°; C4-S5-C6-C7 65°; O9 on C10 equatorial; N16 on C15 equatorial | 2.4 |
| 3 | C3-C4-S5-C6 -71°; C4-S5-C6-C7 -45°; O9 on C10 equatorial; N16 on C15 equatorial | 5.4 |
| 4 | C3-C4-S5-C6 102°; C4-S5-C6-C7 -59°; O9 on C10 equatorial; N16 on C15 equatorial | 8.1 |
| 5 | C3-C4-S5-C6 149°; C4-S5-C6-C7 -56°; O9 on C10 equatorial; N16 on C15 equatorial | 8.2 |

c1cc2c(S[C@@H]3CCO[C@H]4CCOC[C@H]4N3)c3c(cc2nn1)CC3:

| conformer | shape | ΔE (kJ/mol) |
| --- | --- | --- |
| 1 | C3-C4-S5-C6 69°; C4-S5-C6-C7 172°; O9 on C10 equatorial; N16 on C15 axial | 0.0 |
| 2 | C3-C4-S5-C6 71°; C4-S5-C6-C7 179°; O9 on C10 axial; N16 on C15 equatorial | 13.6 |
| 3 | C3-C4-S5-C6 111°; C4-S5-C6-C7 -73°; O9 on C10 axial; N16 on C15 equatorial | 18.8 |
| 4 | C3-C4-S5-C6 112°; C4-S5-C6-C7 -73°; O9 on C10 axial; N16 on C15 equatorial | 18.9 |
| 5 | C3-C4-S5-C6 139°; C4-S5-C6-C7 -68°; O9 on C10 axial; N16 on C15 equatorial | 20.8 |

c1cc2c([nH]1)[C@@H]1NCNCCC[C@@H]1CC2:

| conformer | shape | ΔE (kJ/mol) |
| --- | --- | --- |
| 1 | differs in other angles | 0.0 |
| 2 | differs in other angles | 2.1 |
| 3 | differs in other angles | 21.2 |
| 4 | differs in other angles | 21.9 |